Tautomeric equilibria, calculated (isolated molecules, 298.15 K, ±1.7 kJ/mol):

tautomer A	tautomer B	ΔH (A to B) (kJ/mol)	ΔG (A to B) (kJ/mol)
CSCN=C(O)C=CO	CSCNC(=O)CC=O	-39.3	-45.3
CSCN=C(O)CC=O	CSCNC(=O)CC=O	-52.8	-55.9
CSCNC(=O)C=CO	CSCNC(=O)CC=O	12.1	7.7
CSCNC(O)=CC=O	CSCNC(=O)CC=O	-11.7	-17.0